Heats of reaction, computed (gas phase, 298.15 K, ±3 kJ/mol)

reaction: type; ΔH (kJ/mol)
- O=[N+]([O-])CC(O)COP(=O)(O)O → O=C(COP(=O)(O)O)C[N+](=O)[O-] + [H][H] (hydrogen): loss of hydrogen from the alcohol; 87.3